Conformers, computed (gas phase, atoms numbered as in the SMILES, hydrogens last, from a machine-learned potential, ±0.1 kcal/mol)

C/C(=C\[Si](C)(C)C)CO:

conformer: shape | ΔE (kcal/mol)
1: C2-C3-Si4-C5 61°; C1-C2-C8-O9 -175°; C2-C8-O9-H25 59° | 0.00
2: C2-C3-Si4-C5 180°; C1-C2-C8-O9 60°; C2-C8-O9-H25 61° | 0.08
3: C2-C3-Si4-C5 180°; C1-C2-C8-O9 180°; C2-C8-O9-H25 180° | 0.88
4: C2-C3-Si4-C5 178°; C1-C2-C8-O9 -53°; C2-C8-O9-H25 170° | 1.10

C/C(=C\[Si](C)(C)C)N(C)C:

1: C2-C3-Si4-C5 -178°; C1-C2-N8-C9 39° | 0.00
2: C2-C3-Si4-C5 -15°; C1-C2-N8-C9 179° | 1.22

C/C(=C\[Si](C)(C)C)[N+](=O)[O-]:

1: C2-C3-Si4-C5 180°; C1-C2-N8-O9 0° | 0.00
2: C2-C3-Si4-C5 -7°; C1-C2-N8-O9 0° | 0.54

C/C(=C/[Si](C)(C)C)c1cccs1:

1: C2-C3-Si4-C5 90°; C1-C2-C8-C9 121° | 0.00
2: C2-C3-Si4-C5 -30°; C1-C2-C8-C9 -60° | 0.35

C/C(=C/c1ccc(C#N)cc1)CC(=O)O:

1: C2-C3-C4-C5 48°; C1-C2-C12-C13 76°; C2-C12-C13-O14 24°; C12-C13-O15-H26 -177° | 0.00
2: C2-C3-C4-C5 138°; C1-C2-C12-C13 -68°; C2-C12-C13-O14 89°; C12-C13-O15-H26 178° | 0.50

C/C(=C\c1ccc(C#N)cc1)CC(=O)O:

1: C2-C3-C4-C5 43°; C1-C2-C12-C13 -65°; C2-C12-C13-O14 -5°; C12-C13-O15-H26 179° | 0.00
2: C2-C3-C4-C5 141°; C1-C2-C12-C13 -73°; C2-C12-C13-O14 83°; C12-C13-O15-H26 177° | 0.59
3: C2-C3-C4-C5 139°; C1-C2-C12-C13 168°; C2-C12-C13-O14 87°; C12-C13-O15-H26 178° | 1.43